**Calculated reaction enthalpies from bond strengths (isolated molecules, 298.15 K, bond dissociation enthalpies in kcal/mol, ±0.5 kcal/mol)**

C#Cc1ccncc1-c1ccccc1 + hydrogen bromide, Br -> bromoacetylene, C#CBr + 3-phenylpyridine, c1ccc(-c2cccnc2)cc1: ΔH 17.6 kcal/mol
  broken: C-C in C#Cc1ccncc1-c1ccccc1 137.7, Br-H in hydrogen bromide, Br 87.2
  formed: C-Br in bromoacetylene, C#CBr 95.3, C-H in 3-phenylpyridine, c1ccc(-c2cccnc2)cc1 112.0

OCC1CCCC1C1CC1 + water, O -> hydroxycyclopropane, OC1CC1 + hydroxymethylcyclopentane, OCC1CCCC1: ΔH 15.3 kcal/mol
  broken: C-C in OCC1CCCC1C1CC1 95.7, O-H in water, O 118.6
  formed: C-O in hydroxycyclopropane, OC1CC1 102.7, C-H in hydroxymethylcyclopentane, OCC1CCCC1 96.3

COC(=O)c1cc(C#N)no1 + water, O -> methyl hydroperoxide, COO + N#Cc1cc(C=O)on1: ΔH 84.0 kcal/mol
  broken: O-C in COC(=O)c1cc(C#N)no1 102.4, O-H in water, O 118.6
  formed: O-O in methyl hydroperoxide, COO 44.1, C-H in N#Cc1cc(C=O)on1 92.9

C=Cc1ccc(F)[nH]1 + chlorine, ClCl -> hydrogen chloride, Cl + C=Cc1cc(Cl)c(F)[nH]1: ΔH -25.0 kcal/mol
  broken: H-C in C=Cc1ccc(F)[nH]1 121.4, Cl-Cl in chlorine, ClCl 57.8
  formed: H-Cl in hydrogen chloride, Cl 103.0, C-Cl in C=Cc1cc(Cl)c(F)[nH]1 101.2